Proton affinities, computed (isolated molecules, 298.15 K, ±0.5 kcal/mol)

N#CCS(=O)(=O)NCC(N)=O

ion formed: atom | proton affinity (kcal/mol)
N#CCS(=O)(=O)NCC(N)=[OH+]: O | 205.0
[NH+]#CCS(=O)(=O)NCC(N)=O: N | 192.1

N#CCS(=O)(=O)NCC1CC1

[NH+]#CCS(=O)(=O)NCC1CC1: N | 186.4
N#CCS(=O)(=[OH+])NCC1CC1: O | 186.2

N#CCS(=O)(=O)NCC=O

N#CCS(=O)(=O)NCC=[OH+]: O | 189.4
[NH+]#CCS(=O)(=O)NCC=O: N | 187.3
N#CCS(=O)(=[OH+])NCC=O: O | 187.3

N#CCS(=O)(=O)NCCc1ccccc1

N#CCS(=O)(=[OH+])NCCc1ccccc1: O | 193.2
[NH+]#CCS(=O)(=O)NCCc1ccccc1: N | 190.4